**Geometry and vibrations, computed (gas phase, Å, at the energy minimum)**

C=C[C@@H]1C[C@@H](C(=O)O)C[C@@H](C)[C@H]1Cl, C10H15ClO2:

28
C=C[C@@H]1C[C@@H](C(=O)O)C[C@@H](C)[C@H]1Cl
H -2.3784 -2.7957 -0.0255
H 2.2051 -1.3584 0.3500
C -2.3147 -1.8831 -0.6190
H 0.0520 -2.5893 0.5977
O 0.9499 3.3598 -0.6253
C 1.2284 0.5321 2.6435
H 1.4593 1.4704 2.1580
C 0.1482 -1.7114 -0.0399
C 0.1427 2.4563 -1.2286
C 1.3575 0.4824 -0.3271
C 1.2694 -0.8079 0.4845
C 0.0039 1.2047 -0.4047
H -2.0331 0.8019 -0.9809
H 2.1159 1.1402 0.0950
O -0.3717 2.6677 -2.2949
H -3.2698 -1.3639 -0.5478
H -2.1574 -2.1661 -1.6586
H -0.8355 0.0286 -1.9975
H 0.8661 -1.5120 2.5266
C -1.1902 -0.9852 -0.1285
C -1.0728 0.2855 -0.9636
H 0.9964 4.1180 -1.2212
H 1.6758 0.2307 -1.3405
Cl 0.6295 -2.3789 -1.6452
H -0.2768 1.5233 0.6020
H 1.1177 0.5502 3.7179
H -1.4102 -0.6913 0.9054
C 1.0924 -0.6082 1.9684

Harmonic vibrations (cm^-1): 34, 62, 110, 120, 155, 164, 195, 215, 238, 262, 312, 323, 356, 383, 405, 491, 540, 547, 574, 592, 640, 727, 747, 762, 823, 870, 889, 921, 943, 948, 973, 1007, 1017, 1028, 1060, 1098, 1110, 1124, 1143, 1172, 1175, 1208, 1256, 1270, 1281, 1295, 1316, 1329, 1339, 1360, 1368, 1381, 1387, 1403, 1417, 1430, 1457, 1492, 1502, 1507, 1512, 1690, 1815, 3000, 3028, 3038, 3049, 3053, 3060, 3082, 3099, 3109, 3112, 3125, 3132, 3152, 3239, 3771
Zero-point energy: 149.1 kcal/mol
Entropy at 298.15 K (vibrations below 60 cm^-1 counted as 60): 474.0 J/(mol K)
Rotational constants (GHz): 0.859, 0.545, 0.436

C=C[C@@H]1C[C@@H](C(=O)O)C[C@H](C)[C@H]1Cl, C10H15ClO2:

28
C=C[C@@H]1C[C@@H](C(=O)O)C[C@H](C)[C@H]1Cl
H 0.2393 -0.6550 2.0985
H -3.7821 0.2826 0.8090
H 0.5042 1.7333 0.9466
C -1.9420 0.8131 1.6782
H 2.2578 -0.0747 0.5854
C 0.0636 -2.2463 -0.9327
H 2.5114 2.1741 -0.5677
H 2.3994 -0.8494 -0.9861
H -1.6455 -0.0753 -0.2256
H -1.4503 1.2772 2.5288
C -0.2860 -0.9571 1.1881
C -0.0467 1.2975 0.1091
C 0.9403 0.7319 -0.9069
H -3.8762 1.1284 2.4508
C -3.2701 0.7363 1.6472
O 0.9620 -2.7052 -1.8312
C 1.6857 -0.4419 -0.2716
H -1.0162 -1.7142 1.4694
H 1.4343 2.5974 -1.9000
O -1.1192 -2.4245 -1.0643
H 1.3267 -2.3030 0.7255
C -1.0399 0.2547 0.6208
C 1.9347 1.7710 -1.4027
Cl -0.9620 2.6664 -0.6142
H 0.4504 -3.1612 -2.5114
C 0.7361 -1.5347 0.2191
H 0.3572 0.3626 -1.7580
H 2.6333 1.3161 -2.1043

Harmonic vibrations (cm^-1): 38, 55, 64, 90, 106, 199, 209, 242, 256, 270, 319, 328, 347, 394, 412, 442, 480, 519, 574, 592, 663, 678, 765, 768, 828, 862, 899, 925, 937, 941, 965, 1010, 1012, 1031, 1086, 1104, 1108, 1138, 1160, 1167, 1193, 1204, 1223, 1268, 1278, 1294, 1318, 1324, 1335, 1346, 1366, 1373, 1392, 1399, 1416, 1422, 1466, 1480, 1494, 1503, 1511, 1696, 1810, 3013, 3030, 3031, 3034, 3045, 3047, 3071, 3103, 3107, 3108, 3129, 3142, 3148, 3239, 3770
Zero-point energy: 148.8 kcal/mol
Entropy at 298.15 K (vibrations below 60 cm^-1 counted as 60): 481.3 J/(mol K)
Rotational constants (GHz): 0.874, 0.577, 0.418

C=C[C@@H]1C[C@@H](C(=O)O)N1, C6H9NO2:

18
C=C[C@@H]1C[C@@H](C(=O)O)N1
H 1.2618 1.4193 0.7640
O 1.3589 -1.0998 2.6549
H -2.8817 1.6309 -1.0547
O 3.1836 -1.1354 1.3674
H 0.4125 -0.9820 2.4412
N -0.3614 -0.7724 0.6653
H -2.7605 0.8594 -2.7301
H -0.6902 -0.2546 -2.0757
C -2.3460 0.9884 -1.7412
C 1.0760 -0.7301 0.3125
C -1.2152 0.3877 -1.3741
H 1.3722 -1.3452 -0.5357
H -1.1923 1.2221 0.5822
C 0.9233 0.7681 -0.0374
C -0.6059 0.5313 -0.0225
C 1.9940 -1.0249 1.4801
H 1.3535 1.0895 -0.9800
H -0.8826 -1.5520 0.2838

Harmonic vibrations (cm^-1): 54, 83, 94, 191, 246, 318, 360, 398, 516, 616, 690, 728, 739, 800, 837, 878, 922, 952, 983, 987, 1007, 1017, 1041, 1068, 1134, 1205, 1250, 1255, 1261, 1293, 1315, 1322, 1341, 1390, 1432, 1471, 1496, 1693, 1845, 3077, 3090, 3098, 3134, 3149, 3164, 3242, 3524, 3537
Zero-point energy: 93.3 kcal/mol
Entropy at 298.15 K (vibrations below 60 cm^-1 counted as 60): 385.9 J/(mol K)
Rotational constants (GHz): 5.126, 0.832, 0.778

C=C[C@@H]1C[C@H](C(=O)OC)Cc2nnccc21, C12H14N2O2:

30
C=C[C@@H]1C[C@H](C(=O)OC)Cc2nnccc21
H -1.1364 -2.2483 0.0672
N 2.3771 -2.8425 1.4659
H -4.8993 -1.6881 -1.9456
H -5.0047 -0.8403 -0.3767
C 1.6134 -0.3791 0.4367
C 0.7190 -1.4291 0.6894
C -0.3536 1.1098 -0.0676
H 1.6847 2.2240 1.5555
C 1.1635 0.9421 -0.1573
O -3.1471 -0.9288 -1.3011
H 1.4452 0.9308 -1.2160
O -3.1572 0.9622 -0.0913
H -0.6596 1.9699 -0.6614
C -4.5744 -0.8266 -1.3744
H -0.7171 -0.4354 -1.5290
H 2.8490 2.8528 -1.2101
C 2.9394 -0.6316 0.7316
C -2.5550 0.0541 -0.6053
H -0.6455 1.3214 0.9639
C 3.2690 -1.8797 1.2452
H 3.1191 3.7857 0.3623
H 3.6993 0.1215 0.5738
N 1.1004 -2.6105 1.1828
H 4.2888 -2.1350 1.4967
C -0.7574 -1.2978 0.4364
C -1.0629 -0.1527 -0.5309
C 2.6539 2.9567 -0.1505
H -4.8596 0.0962 -1.8723
H -1.2564 -1.1002 1.3898
C 1.8643 2.0985 0.4922

Harmonic vibrations (cm^-1): 24, 54, 72, 78, 98, 115, 153, 182, 215, 256, 267, 282, 318, 351, 366, 430, 434, 462, 506, 539, 614, 637, 688, 719, 747, 786, 801, 866, 871, 893, 922, 940, 944, 984, 996, 1019, 1027, 1057, 1070, 1094, 1122, 1138, 1157, 1174, 1186, 1194, 1211, 1218, 1231, 1270, 1279, 1284, 1301, 1321, 1343, 1346, 1369, 1400, 1422, 1461, 1469, 1480, 1485, 1497, 1500, 1508, 1593, 1621, 1692, 1793, 3011, 3028, 3041, 3051, 3067, 3106, 3119, 3140, 3148, 3149, 3182, 3186, 3202, 3238
Zero-point energy: 153.8 kcal/mol
Entropy at 298.15 K (vibrations below 60 cm^-1 counted as 60): 509.3 J/(mol K)
Rotational constants (GHz): 0.823, 0.347, 0.255

C=C[C@@H]1C[C@@H]([C@@H](Br)NC(=O)c2snc(C(C)=O)c2C(=O)NO)[C@@H]1C, C15H18BrN3O4S:

42
C=C[C@@H]1C[C@@H]([C@@H](Br)NC(=O)c2snc(C(C)=O)c2C(=O)NO)[C@@H]1C
S 2.9747 1.1242 2.7439
C 0.5548 -2.8706 -3.4242
H -2.1766 -2.2444 -3.3621
H -0.9169 -0.0164 -3.9722
C -2.0473 -1.8750 -2.3497
O -0.8401 1.4735 0.2055
C 0.5831 -1.7482 -2.4053
C -0.7568 1.0831 1.3828
H 0.0272 -2.5689 -4.3304
H -0.8175 -0.7923 -1.0222
C 0.1428 2.2299 5.8908
C 0.6962 1.3460 3.5639
C -0.3173 1.5220 4.6535
H 2.9562 -0.0874 -2.0808
H 1.4675 -0.4726 -4.0142
C -0.8028 -1.1138 -2.0630
C 1.0258 -0.3902 -3.0223
H 0.9589 1.6747 6.3487
H -1.9303 0.5274 2.9885
H -0.6480 1.0756 -2.6108
C 2.3314 0.6519 0.2089
C -3.0041 -2.1054 -1.4492
Br 2.3836 2.1185 -3.0568
H -0.6946 2.3153 6.5749
C 0.5161 1.1094 2.1566
C 1.9854 0.3910 -2.1576
H 0.5359 3.2127 5.6364
H 1.5694 -3.1494 -3.7092
N 1.4966 0.6345 -0.8468
H 1.1530 -2.0546 -1.5266
H -3.8991 -2.6536 -1.7062
O 3.5274 0.4044 0.1560
O -3.0098 0.6159 1.2626
C -0.4481 0.0754 -2.9938
N 1.9547 1.4020 3.9744
C 1.7626 0.9681 1.5619
N -1.8289 0.5684 1.9744
O -1.4507 1.0833 4.5602
H 0.0565 -3.7535 -3.0248
H 0.5620 1.0170 -0.7047
H -2.9168 -1.7437 -0.4320
H -2.7158 1.0157 0.4213

Harmonic vibrations (cm^-1): 17, 26, 34, 42, 55, 63, 67, 73, 94, 98, 103, 127, 148, 168, 176, 205, 219, 230, 232, 247, 271, 275, 289, 308, 334, 340, 342, 354, 386, 402, 450, 463, 478, 490, 520, 526, 586, 592, 651, 660, 687, 693, 713, 721, 756, 768, 787, 800, 809, 837, 885, 901, 911, 915, 940, 945, 971, 986, 1015, 1024, 1029, 1044, 1050, 1056, 1077, 1091, 1106, 1128, 1141, 1183, 1214, 1221, 1236, 1258, 1262, 1263, 1282, 1297, 1322, 1334, 1342, 1348, 1368, 1386, 1389, 1397, 1415, 1419, 1455, 1466, 1471, 1475, 1493, 1504, 1506, 1526, 1601, 1623, 1662, 1687, 1718, 1739, 3030, 3054, 3062, 3064, 3084, 3088, 3104, 3113, 3120, 3136, 3137, 3146, 3148, 3176, 3232, 3355, 3383, 3578
Zero-point energy: 202.7 kcal/mol
Entropy at 298.15 K (vibrations below 60 cm^-1 counted as 60): 706.8 J/(mol K)
Rotational constants (GHz): 0.240, 0.127, 0.097

C=C[C@@H]1C[C@@H]([C@H](Br)NC(=O)c2snc(C(C)=O)c2C(=O)NO)[C@@H]1C, C15H18BrN3O4S:

42
C=C[C@@H]1C[C@@H]([C@H](Br)NC(=O)c2snc(C(C)=O)c2C(=O)NO)[C@@H]1C
H 1.3655 -4.1541 -2.7362
N -0.3472 3.6633 0.9795
O -2.4070 -1.6385 1.5241
N -1.2079 -0.5888 -0.0970
C -0.8759 1.6477 2.1960
C -0.2284 3.4291 5.6368
C 2.0600 -2.4557 -3.7902
H 0.5326 2.6912 5.8850
N -1.3946 1.2537 4.4420
C -0.4024 -2.8269 -3.0983
C -0.3395 -1.6996 -2.0557
H -1.0149 -3.6532 -2.7369
O -0.3972 4.4459 3.5047
H 0.0916 4.4241 5.9269
C 1.7613 -1.7388 -4.8732
H 3.1071 -2.5893 -3.5369
H 0.7418 -1.5625 -5.1864
Br -3.1120 -1.0367 -2.1291
C 0.9513 -2.3401 -1.4868
H 1.7363 -0.8770 -0.1144
C -0.4912 3.4233 4.1613
H -0.7248 -2.5685 -4.1026
H -1.1300 3.1425 6.1739
H -0.1145 -0.7389 -2.5244
S -1.8832 -0.1092 3.7129
O 0.1140 1.7314 0.0018
H 0.4631 3.5143 -0.6628
H -0.6510 0.2419 -0.3041
H 0.6751 -3.0621 -0.7138
C -1.7195 -0.7021 1.1393
C -0.3276 2.3391 0.9951
C 2.0581 -1.4351 -0.9940
C -1.4881 -1.5492 -1.1010
H -1.7769 -2.4852 -0.6330
C -1.4055 0.3642 2.1506
H -0.4571 4.2405 1.8138
C -0.9076 2.1140 3.5600
H 2.3407 -0.7148 -1.7613
H 2.9454 -2.0086 -0.7232
C 1.0970 -3.1031 -2.8476
O 0.2201 4.2823 -0.1111
H 2.5429 -1.3104 -5.4837

Harmonic vibrations (cm^-1): 12, 21, 27, 38, 43, 58, 61, 74, 79, 84, 97, 132, 146, 166, 179, 200, 210, 226, 228, 244, 262, 276, 296, 320, 326, 349, 353, 362, 392, 413, 460, 472, 491, 507, 518, 530, 535, 590, 626, 654, 658, 692, 722, 736, 758, 769, 788, 809, 814, 826, 871, 902, 906, 912, 934, 950, 972, 986, 998, 1024, 1030, 1050, 1066, 1086, 1097, 1119, 1127, 1130, 1156, 1166, 1186, 1199, 1221, 1240, 1259, 1269, 1281, 1300, 1322, 1334, 1351, 1364, 1381, 1385, 1393, 1413, 1415, 1421, 1455, 1459, 1466, 1475, 1500, 1504, 1504, 1524, 1605, 1630, 1662, 1690, 1714, 1739, 3032, 3037, 3058, 3060, 3062, 3072, 3105, 3114, 3136, 3138, 3138, 3140, 3156, 3176, 3240, 3327, 3364, 3584
Zero-point energy: 202.6 kcal/mol
Entropy at 298.15 K (vibrations below 60 cm^-1 counted as 60): 711.5 J/(mol K)
Rotational constants (GHz): 0.282, 0.099, 0.091